## Reaction energies (computed, gas phase, 298.15 K, ±3 kJ/mol)

{"reaction": "CC(=O)c1ccc(C2CC2)nc1 + methanol, CO -> COC(C)(O)c1ccc(C2CC2)nc1", "type": "addition of methanol to the carbonyl group", "delta_h_kj_per_mol": -20, "gibbs_energy_of_reaction_kj_per_mol": 35, "log10_k": -6.2}
{"reaction": "CC(=O)c1ccc(C2CC2)nc1 + hydrogen, [H][H] -> CCCc1ccc(C(C)=O)cn1", "type": "opening of the three-membered ring with hydrogen", "delta_h_kj_per_mol": -142, "gibbs_energy_of_reaction_kj_per_mol": -111, "log10_k": 19.4}